Calculated conformers (isolated molecules, atoms numbered as in the SMILES, hydrogens last, machine-learned potential, ±0.004 eV):

CS(=O)(=O)c1nsnc1NCc1c(F)cc(/C=N\O)cc1NO:

| conformer | shape | ΔE (eV) |
| --- | --- | --- |
| 1 | C1-S2-C5-N6 48°; N8-C9-N10-C11 -14°; C9-N10-C11-C12 -73°; N10-C11-C12-C13 -72°; C15-C16-C17-N18 -178°; hydrogen bond N10-H···O4 2.05 Å; hydrogen bond N22-H···N8 2.09 Å | 0.000 |
| 2 | C1-S2-C5-N6 -59°; N8-C9-N10-C11 -12°; C9-N10-C11-C12 -73°; N10-C11-C12-C13 -73°; C15-C16-C17-N18 -179°; hydrogen bond N10-H···O4 2.05 Å; hydrogen bond N22-H···N8 2.09 Å | 0.024 |
| 3 | C1-S2-C5-N6 -40°; N8-C9-N10-C11 16°; C9-N10-C11-C12 -176°; N10-C11-C12-C13 -113°; C15-C16-C17-N18 0°; hydrogen bond N10-H···O4 2.08 Å | 0.068 |
| 4 | C1-S2-C5-N6 40°; N8-C9-N10-C11 -15°; C9-N10-C11-C12 175°; N10-C11-C12-C13 115°; C15-C16-C17-N18 2°; hydrogen bond N10-H···O3 2.09 Å | 0.068 |

CSc1ncccc1Cc1ccccc1:

| conformer | shape | ΔE (eV) |
| --- | --- | --- |
| 1 | C1-S2-C3-N4 0°; C7-C8-C9-C10 0°; C8-C9-C10-C11 -90° | 0.000 |
| 2 | C1-S2-C3-N4 -3°; C7-C8-C9-C10 -106°; C8-C9-C10-C11 -140° | 0.025 |
| 3 | C1-S2-C3-N4 -2°; C7-C8-C9-C10 -73°; C8-C9-C10-C11 -72° | 0.045 |

O=C(CCCl)C(=O)Cc1ccncc1:

| conformer | shape | ΔE (eV) |
| --- | --- | --- |
| 1 | O1-C2-C3-C4 -129°; C2-C3-C4-Cl5 55°; O1-C2-C6-O7 -155°; C2-C6-C8-C9 75°; C6-C8-C9-C10 79° | 0.000 |
| 2 | O1-C2-C3-C4 2°; C2-C3-C4-Cl5 -180°; O1-C2-C6-O7 169°; C2-C6-C8-C9 -77°; C6-C8-C9-C10 98° | 0.016 |
| 3 | O1-C2-C3-C4 2°; C2-C3-C4-Cl5 178°; O1-C2-C6-O7 164°; C2-C6-C8-C9 -75°; C6-C8-C9-C10 -77° | 0.017 |
| 4 | O1-C2-C3-C4 -27°; C2-C3-C4-Cl5 -68°; O1-C2-C6-O7 -156°; C2-C6-C8-C9 75°; C6-C8-C9-C10 -92° | 0.017 |
| 5 | O1-C2-C3-C4 -19°; C2-C3-C4-Cl5 -71°; O1-C2-C6-O7 178°; C2-C6-C8-C9 -82°; C6-C8-C9-C10 100° | 0.019 |

NCNC(=O)[C@]1(S(N)(=O)=O)Oc2nsnc21:

| conformer | shape | ΔE (eV) |
| --- | --- | --- |
| 1 | H17-N1-C2-N3 -62°; N1-C2-N3-C4 68°; C2-N3-C4-O5 6°; N3-C4-C6-S7 121°; C4-C6-S7-N8 67°; hydrogen bond N8-H···O5 2.20 Å | 0.000 |
| 2 | H17-N1-C2-N3 -59°; N1-C2-N3-C4 -70°; C2-N3-C4-O5 1°; N3-C4-C6-S7 123°; C4-C6-S7-N8 66°; hydrogen bond N8-H···O5 2.20 Å | 0.017 |
| 3 | H17-N1-C2-N3 -157°; N1-C2-N3-C4 -141°; C2-N3-C4-O5 0°; N3-C4-C6-S7 122°; C4-C6-S7-N8 66°; hydrogen bond N8-H···O5 2.18 Å | 0.086 |

CP(C)c1ncc(O[C@H](NC(=O)N2CCCCC2)C(F)(F)F)[nH]1:

| conformer | shape | ΔE (eV) |
| --- | --- | --- |
| 1 | C1-P2-C4-N5 51°; C6-C7-O8-C9 -121°; C7-O8-C9-N10 -130°; O8-C9-N10-C11 77°; C9-N10-C11-O12 9°; hydrogen bond N23-H···O12 1.96 Å | 0.000 |
| 2 | C1-P2-C4-N5 -49°; C6-C7-O8-C9 -31°; C7-O8-C9-N10 -59°; O8-C9-N10-C11 106°; C9-N10-C11-O12 22° | 0.028 |
| 3 | C1-P2-C4-N5 -53°; C6-C7-O8-C9 -1°; C7-O8-C9-N10 -76°; O8-C9-N10-C11 120°; C9-N10-C11-O12 5° | 0.134 |
| 4 | C1-P2-C4-N5 51°; C6-C7-O8-C9 -5°; C7-O8-C9-N10 -75°; O8-C9-N10-C11 118°; C9-N10-C11-O12 5° | 0.136 |
| 5 | C1-P2-C4-N5 -52°; C6-C7-O8-C9 -3°; C7-O8-C9-N10 -75°; O8-C9-N10-C11 123°; C9-N10-C11-O12 0° | 0.140 |

N#CC/N=C/[N+](=O)[O-]:

| conformer | shape | ΔE (eV) |
| --- | --- | --- |
| 1 | C2-C3-N4-C5 -123°; N4-C5-N6-O7 -178° | 0.000 |
| 2 | C2-C3-N4-C5 178°; N4-C5-N6-O7 180° | 0.065 |